## Calculated effects of one substituent (isolated molecules, 298.15 K, ±0.02 eV)

### Bond dissociation enthalpy

substituent: molecule, product, bond dissociation enthalpy (eV)
bromo: C=CCNC(=O)C(N)Br, C=CC[N]C(=O)C(N)Br + [H], 4.678
chloro: C=CCNC(=O)C(N)Cl, C=CC[N]C(=O)C(N)Cl + [H], 4.681
ethynyl: C#CC(N)C(=O)NCC=C, C#CC(N)C(=O)[N]CC=C + [H], 4.708
tert-butyl: C=CCNC(=O)C(N)C(C)(C)C, C=CC[N]C(=O)C(N)C(C)(C)C + [H], 4.712
H: C=CCNC(=O)CN, C=CC[N]C(=O)CN + [H], 4.729
methylthio: C=CCNC(=O)C(N)SC, C=CC[N]C(=O)C(N)SC + [H], 4.739
cyano: C=CCNC(=O)C(N)C#N, C=CC[N]C(=O)C(N)C#N + [H], 4.740
nitro: C=CCNC(=O)C(N)[N+](=O)[O-], C=CC[N]C(=O)C(N)[N+](=O)[O-] + [H], 4.741
fluoro: C=CCNC(=O)C(N)F, C=CC[N]C(=O)C(N)F + [H], 4.743
phenyl: C=CCNC(=O)C(N)c1ccccc1, C=CC[N]C(=O)C(N)c1ccccc1 + [H], 4.749
ethyl: C=CCNC(=O)C(N)CC, C=CC[N]C(=O)C(N)CC + [H], 4.753
benzyl: C=CCNC(=O)C(N)Cc1ccccc1, C=CC[N]C(=O)C(N)Cc1ccccc1 + [H], 4.755
methyl: C=CCNC(=O)C(C)N, C=CC[N]C(=O)C(C)N + [H], 4.758
vinyl: C=CCNC(=O)C(N)C=C, C=CC[N]C(=O)C(N)C=C + [H], 4.758
methoxycarbonyl: C=CCNC(=O)C(N)C(=O)OC, C=CC[N]C(=O)C(N)C(=O)OC + [H], 4.762
isopropyl: C=CCNC(=O)C(N)C(C)C, C=CC[N]C(=O)C(N)C(C)C + [H], 4.766
trifluoromethyl: C=CCNC(=O)C(N)C(F)(F)F, C=CC[N]C(=O)C(N)C(F)(F)F + [H], 4.772
dimethylamino: C=CCNC(=O)C(N)N(C)C, C=CC[N]C(=O)C(N)N(C)C + [H], 4.772
mercapto: C=CCNC(=O)C(N)S, C=CC[N]C(=O)C(N)S + [H], 4.782
hydroxymethyl: C=CCNC(=O)C(N)CO, C=CC[N]C(=O)C(N)CO + [H], 4.793
acetoxy: C=CCNC(=O)C(N)OC(C)=O, C=CC[N]C(=O)C(N)OC(C)=O + [H], 4.805
amino: C=CCNC(=O)C(N)N, C=CC[N]C(=O)C(N)N + [H], 4.805
methoxy: C=CCNC(=O)C(N)OC, C=CC[N]C(=O)C(N)OC + [H], 4.806
cyclopropyl: C=CCNC(=O)C(N)C1CC1, C=CC[N]C(=O)C(N)C1CC1 + [H], 4.821
4-nitrophenyl: C=CCNC(=O)C(N)c1ccc([N+](=O)[O-])cc1, C=CC[N]C(=O)C(N)c1ccc([N+](=O)[O-])cc1 + [H], 4.825
hydroxy: C=CCNC(=O)C(N)O, C=CC[N]C(=O)C(N)O + [H], 4.834
aminomethyl: C=CCNC(=O)C(N)CN, C=CC[N]C(=O)C(N)CN + [H], 4.838
carbamoyl: C=CCNC(=O)C(N)C(N)=O, C=CC[N]C(=O)C(N)C(N)=O + [H], 4.840
acetamido: C=CCNC(=O)C(N)NC(C)=O, C=CC[N]C(=O)C(N)NC(C)=O + [H], 4.848
methylsulfonyl: C=CCNC(=O)C(N)S(C)(=O)=O, C=CC[N]C(=O)C(N)S(C)(=O)=O + [H], 4.886
acetyl: C=CCNC(=O)C(N)C(C)=O, C=CC[N]C(=O)C(N)C(C)=O + [H], 4.891
formyl: C=CCNC(=O)C(N)C=O, C=CC[N]C(=O)C(N)C=O + [H], 4.902
carboxy: C=CCNC(=O)C(N)C(=O)O, C=CC[N]C(=O)C(N)C(=O)O + [H], 5.012

4-fluorophenyl: C[Si](C)(C)NC(=O)Nc1ccc(F)cc1, C[Si](C)(C)[N]C(=O)Nc1ccc(F)cc1 + [H], 4.715
4-methoxyphenyl: COc1ccc(NC(=O)N[Si](C)(C)C)cc1, COc1ccc(NC(=O)[N][Si](C)(C)C)cc1 + [H], 4.729
aminomethyl: C[Si](C)(C)NC(=O)NCN, C[Si](C)(C)[N]C(=O)NCN + [H], 4.733
4-nitrophenyl: C[Si](C)(C)NC(=O)Nc1ccc([N+](=O)[O-])cc1, C[Si](C)(C)[N]C(=O)Nc1ccc([N+](=O)[O-])cc1 + [H], 4.741
H: C[Si](C)(C)NC(N)=O, C[Si](C)(C)[N]C(N)=O + [H], 4.743
silyl: C[Si](C)(C)NC(=O)N[SiH3], C[Si](C)(C)[N]C(=O)N[SiH3] + [H], 4.766
hydroxymethyl: C[Si](C)(C)NC(=O)NCO, C[Si](C)(C)[N]C(=O)NCO + [H], 4.770
acetamido: CC(=O)NNC(=O)N[Si](C)(C)C, CC(=O)NNC(=O)[N][Si](C)(C)C + [H], 4.778
amino: C[Si](C)(C)NC(=O)NN, C[Si](C)(C)[N]C(=O)NN + [H], 4.782
methylthio: CSNC(=O)N[Si](C)(C)C, CSNC(=O)[N][Si](C)(C)C + [H], 4.785
difluoromethyl: C[Si](C)(C)NC(=O)NC(F)F, C[Si](C)(C)[N]C(=O)NC(F)F + [H], 4.808
chloro: C[Si](C)(C)NC(=O)NCl, C[Si](C)(C)[N]C(=O)NCl + [H], 4.850
ethynyl: C#CNC(=O)N[Si](C)(C)C, C#CNC(=O)[N][Si](C)(C)C + [H], 4.873
carboxy: C[Si](C)(C)NC(=O)NC(=O)O, C[Si](C)(C)[N]C(=O)NC(=O)O + [H], 4.924

### Deprotonation enthalpy

substituent: molecule, product, deprotonation enthalpy (eV)
nitro: CC(CO)C[N+](=O)[O-], CC([CH-][N+](=O)[O-])CO, 15.016
formyl: CC(CO)CC=O, CC([CH-]C=O)CO, 15.220
acetyl: CC(=O)CC(C)CO, CC(=O)[CH-]C(C)CO, 15.356
methylsulfonyl: CC(CO)CS(C)(=O)=O, CC([CH-]S(C)(=O)=O)CO, 15.662
methoxycarbonyl: COC(=O)CC(C)CO, COC(=O)[CH-]C(C)CO, 15.664
carbamoyl: CC(CO)CC(N)=O, CC([CH-]C(N)=O)CO, 15.783
carboxy: CC(CO)CC(=O)O, CC([CH-]C(=O)O)CO, 15.806
cyano: CC(CO)CC#N, CC([CH-]C#N)CO, 16.000